**Bond strengths (calculated, isolated molecules, 298.15 K, some bonds left out, ±2 kJ/mol)**

NCCc1ccc2c(CCc3nnn[nH]3)cc3ccccc3c2c1

bond	radicals formed	bond dissociation enthalpy (kJ/mol)
C-N	amino radical, [NH2] + [CH2]Cc1ccc2c(CCc3nnn[nH]3)cc3ccccc3c2c1	362
C-C	[CH2]N + [CH2]c1ccc2c(CCc3nnn[nH]3)cc3ccccc3c2c1	294
C-C	[CH2]CN + [c]1ccc2c(CCc3nnn[nH]3)cc3ccccc3c2c1	437
C-C	NCCc1ccc2[c]cc3ccccc3c2c1 + [CH2]Cc1nnn[nH]1	439
C-C	[CH2]c1cc2ccccc2c2cc(CCN)ccc12 + [CH2]c1nnn[nH]1	293
C-C	[CH2]Cc1cc2ccccc2c2cc(CCN)ccc12 + [c]1nnn[nH]1	487
N-H	[NH]CCc1ccc2c(CCc3nnn[nH]3)cc3ccccc3c2c1 + hydrogen atom, [H]	421
C-H	N[CH]Cc1ccc2c(CCc3nnn[nH]3)cc3ccccc3c2c1 + hydrogen atom, [H]	388
C-H	NC[CH]c1ccc2c(CCc3nnn[nH]3)cc3ccccc3c2c1 + hydrogen atom, [H]	371
C-H	NCCc1[c]cc2c(CCc3nnn[nH]3)cc3ccccc3c2c1 + hydrogen atom, [H]	472
C-H	NCCc1c[c]c2c(CCc3nnn[nH]3)cc3ccccc3c2c1 + hydrogen atom, [H]	466
C-H	NCCc1ccc2c([CH]Cc3nnn[nH]3)cc3ccccc3c2c1 + hydrogen atom, [H]	375
C-H	NCCc1ccc2c(C[CH]c3nnn[nH]3)cc3ccccc3c2c1 + hydrogen atom, [H]	385
N-H	NCCc1ccc2c(CCC3=NN=N[N]3)cc3ccccc3c2c1 + hydrogen atom, [H]	457
C-H	NCCc1ccc2c(CCc3nnn[nH]3)[c]c3ccccc3c2c1 + hydrogen atom, [H]	472
C-H	NCCc1ccc2c(CCc3nnn[nH]3)cc3[c]cccc3c2c1 + hydrogen atom, [H]	474
C-H	NCCc1ccc2c(CCc3nnn[nH]3)cc3c[c]ccc3c2c1 + hydrogen atom, [H]	472
C-H	NCCc1ccc2c(CCc3nnn[nH]3)cc3cc[c]cc3c2c1 + hydrogen atom, [H]	471
C-H	NCCc1ccc2c(CCc3nnn[nH]3)cc3ccc[c]c3c2c1 + hydrogen atom, [H]	466
C-H	NCCc1[c]c2c(cc1)c(CCc1nnn[nH]1)cc1ccccc12 + hydrogen atom, [H]	465

NCCc1cccnn1

bond	radicals formed	bond dissociation enthalpy (kJ/mol)
C-N	amino radical, [NH2] + [CH2]Cc1cccnn1	363
C-C	[CH2]N + [CH2]c1cccnn1	307
C-C	[CH2]CN + [c]1cccnn1	428
N-H	[NH]CCc1cccnn1 + hydrogen atom, [H]	421
C-H	N[CH]Cc1cccnn1 + hydrogen atom, [H]	380
C-H	NC[CH]c1cccnn1 + hydrogen atom, [H]	378
C-H	NCCc1[c]ccnn1 + hydrogen atom, [H]	464
C-H	NCCc1c[c]cnn1 + hydrogen atom, [H]	465
C-H	NCCc1cc[c]nn1 + hydrogen atom, [H]	455

NCCc1cncs1

bond	radicals formed	bond dissociation enthalpy (kJ/mol)
C-N	amino radical, [NH2] + [CH2]Cc1cncs1	363
C-C	[CH2]N + [CH2]c1cncs1	291
C-C	[CH2]CN + [c]1cncs1	461
N-H	[NH]CCc1cncs1 + hydrogen atom, [H]	419
C-H	N[CH]Cc1cncs1 + hydrogen atom, [H]	384
C-H	NC[CH]c1cncs1 + hydrogen atom, [H]	368
C-H	NCCc1[c]ncs1 + hydrogen atom, [H]	480
C-H	NCCc1cn[c]s1 + hydrogen atom, [H]	464

NCCc1n[nH]cc1Nc1nc[nH]n1

bond	radicals formed	bond dissociation enthalpy (kJ/mol)
C-N	amino radical, [NH2] + [CH2]Cc1n[nH]cc1Nc1nc[nH]n1	371
C-C	[CH2]N + [CH2]c1n[nH]cc1Nc1nc[nH]n1	314
C-C	[CH2]CN + [c]1n[nH]cc1Nc1nc[nH]n1	475
C-N	NCCc1[c]c[nH]n1 + [NH]c1nc[nH]n1	427
C-N	[NH]c1c[nH]nc1CCN + [c]1nc[nH]n1	418
N-H	[NH]CCc1n[nH]cc1Nc1nc[nH]n1 + hydrogen atom, [H]	417
C-H	N[CH]Cc1n[nH]cc1Nc1nc[nH]n1 + hydrogen atom, [H]	390
C-H	NC[CH]c1n[nH]cc1Nc1nc[nH]n1 + hydrogen atom, [H]	379
N-H	NCCC1=N[N]C=C1Nc1nc[nH]n1 + hydrogen atom, [H]	381
C-H	NCCc1n[nH][c]c1Nc1nc[nH]n1 + hydrogen atom, [H]	504
N-H	NCCc1n[nH]cc1[N]c1nc[nH]n1 + hydrogen atom, [H]	359
C-H	NCCc1n[nH]cc1Nc1n[c][nH]n1 + hydrogen atom, [H]	493
N-H	NCCc1n[nH]cc1NC1=N[N]C=N1 + hydrogen atom, [H]	362

NCCc1nnns1

bond	radicals formed	bond dissociation enthalpy (kJ/mol)
C-N	amino radical, [NH2] + [CH2]Cc1nnns1	365
C-C	[CH2]N + [CH2]c1nnns1	310
C-C	[CH2]CN + [c]1nnns1	461
N-H	[NH]CCc1nnns1 + hydrogen atom, [H]	416
C-H	N[CH]Cc1nnns1 + hydrogen atom, [H]	382
C-H	NC[CH]c1nnns1 + hydrogen atom, [H]	371

NCCc1nnoc1C(N)=O

bond	radicals formed	bond dissociation enthalpy (kJ/mol)
C-N	amino radical, [NH2] + [CH2]Cc1nnoc1C(N)=O	368
C-C	[CH2]N + [CH2]c1nnoc1C(N)=O	304
C-C	[CH2]CN + NC(=O)c1[c]nno1	494
C-N	NCCc1nnoc1[C]=O + amino radical, [NH2]	434
N-H	[NH]CCc1nnoc1C(N)=O + hydrogen atom, [H]	423
C-H	N[CH]Cc1nnoc1C(N)=O + hydrogen atom, [H]	381
C-H	NC[CH]c1nnoc1C(N)=O + hydrogen atom, [H]	378
N-H	[NH]C(=O)c1onnc1CCN + hydrogen atom, [H]	485